# Isomers (calculated, gas phase, 298.15 K)

## C13H17F3 (±0.7 kcal/mol)

| isomer | enthalpy above the lowest of these (kcal/mol) |
| --- | --- |
| CC(C)(C)c1cccc(CCC(F)(F)F)c1 | 0.0 |
| CC(C)(C)CCc1cccc(C(F)(F)F)c1 | 3.0 |
| FC(F)(F)CCCCCCc1ccccc1 | 4.2 |

## C12H15F3S (±0.7 kcal/mol)

| isomer | enthalpy above the lowest of these (kcal/mol) |
| --- | --- |
| CSc1c(C(C)(C)C)cccc1C(F)(F)F | 9.2 |
| CC(C)CSCc1ccc(C(F)(F)F)cc1 | 0.0 |

## C9H11NO2S (±0.2 kcal/mol)

| isomer | enthalpy above the lowest of these (kcal/mol) |
| --- | --- |
| CS(=O)(=O)[N@]1C[C@H]1c1ccccc1 | 0.0 |
| CS(=O)(=O)[N@]1C[C@@H]1c1ccccc1 | 4.6 |

## C11H23N3 (±0.2 kcal/mol)

| isomer | enthalpy above the lowest of these (kcal/mol) |
| --- | --- |
| CN1CC[C@]2(NN)CCCCCC[C@@H]12 | 0.0 |
| CN1CC[C@]2(NN)CCCCCC[C@H]12 | 0.5 |

## C6H8F2O3 (±0.5 kcal/mol)

| isomer | enthalpy above the lowest of these (kcal/mol) |
| --- | --- |
| COCC(=O)/C=C(\O)C(F)F | 23.3 |
| COC(=O)[C@H](C=O)CC(F)F | 2.9 |
| CC(=O)O[C@H](C=O)CC(F)F | 0.0 |
| COCC(=O)C(=O)CC(F)F | 25.8 |
| O=C(O)[C@H](C[C@@H]1CO1)C(F)F | 15.4 |
| O=C(/C=C/[C@H](O)C(F)F)CO | 20.5 |

## C9H7N3S (±0.6 kcal/mol)

| isomer | enthalpy above the lowest of these (kcal/mol) |
| --- | --- |
| CSc1cc(C#CCC#N)cnn1 | 71.5 |
| C(=C\c1csnn1)/c1cccnc1 | 32.2 |
| Sc1ccnc(-c2ccncc2)n1 | 0.0 |

## C12H13FO3 (±0.3 kcal/mol)

| isomer | enthalpy above the lowest of these (kcal/mol) |
| --- | --- |
| COc1ccc(/C=C\C(=O)OCCF)cc1 | 5.1 |
| COc1ccc(/C=C/C(=O)OCCF)cc1 | 0.0 |

## C13H8N4O3S2 (±0.9 kcal/mol)

| isomer | enthalpy above the lowest of these (kcal/mol) |
| --- | --- |
| O=S(=O)(Nc1cccc2c1ncc1snnc12)c1ccoc1 | 0.0 |
| CS(=O)(=O)c1cc(C#COc2csnn2)cc2cncnc12 | 58.3 |